# Calculated reaction energies (gas phase, 298.15 K, from a machine-learned potential, ±0.03 eV)

reaction                                                       ΔH (eV)  ΔG (eV)
OB(O)n1ccnc1 + ClCl ⇌ OB(O)n1cncc1Cl + Cl                      -1.024   -1.001
OB(O)n1ccnc1 + ClCl ⇌ OB(O)n1cnc(Cl)c1 + Cl                    -1.212   -1.193
OB(O)n1ccnc1 + O[N+](=O)[O-] ⇌ O=[N+]([O-])c1cn(B(O)O)cn1 + O  -1.222   -1.168
OB(O)n1ccnc1 + O[N+](=O)[O-] ⇌ O=[N+]([O-])c1nccn1B(O)O + O    -0.887   -0.822
OB(O)n1ccnn1 + ClCl ⇌ OB(O)n1cc(Cl)nn1 + Cl                    -1.431   -1.398
OB(O)n1ccnn1 + O[N+](=O)[O-] ⇌ O=[N+]([O-])c1cnnn1B(O)O + O    -1.032   -0.965
OB(O)n1ccnn1 + ClCl ⇌ OB(O)n1nncc1Cl + Cl                      -1.306   -1.269
OB(O)n1ccnn1 + O[N+](=O)[O-] ⇌ O=[N+]([O-])c1cn(B(O)O)nn1 + O  -1.053   -1.001
OB(O)n1cncn1 + O[N+](=O)[O-] ⇌ O=[N+]([O-])c1ncnn1B(O)O + O    -0.710   -0.666
OB(O)n1cncn1 + O[N+](=O)[O-] ⇌ O=[N+]([O-])c1ncn(B(O)O)n1 + O  -0.922   -0.871
OB(O)n1cncn1 + ClCl ⇌ OB(O)n1cnc(Cl)n1 + Cl                    -0.858   -0.852
OB(O)n1cncn1 + ClCl ⇌ OB(O)n1ncnc1Cl + Cl                      -0.728   -0.713